Geometry, computed (isolated molecules, Å, at the energy minimum)

44
C16H20N4O3S
N 0.401 2.101 1.010
H 1.920 -1.568 2.346
H -1.032 -1.380 1.573
H 1.947 -0.726 -3.453
C -0.020 -0.987 1.559
H 0.555 -2.075 3.341
C 0.438 -0.805 0.136
C -3.560 0.473 0.427
H -1.138 4.448 2.632
C 0.296 -1.388 -2.235
C -0.242 -1.397 -0.934
H -1.665 -3.102 -1.015
C -1.550 -2.058 -0.743
H -0.817 4.969 0.979
N 2.360 2.702 1.988
H -0.040 -2.678 -5.692
H 3.068 0.444 -1.617
C 1.711 1.795 1.296
H -4.660 -1.164 1.244
H 0.914 -2.927 1.838
C 0.900 -1.947 2.316
O -2.443 -0.159 -0.052
C -4.817 -0.329 0.565
C 1.621 -0.107 -0.141
C 2.152 -0.097 -1.423
H 1.402 -2.650 -4.661
C -0.952 4.099 1.619
H -5.107 -0.750 -0.394
C 3.719 0.510 1.037
S -0.655 -2.157 -3.503
H 4.012 -0.516 0.832
C 0.264 3.254 1.584
N -2.642 -1.526 -0.339
H -5.588 0.332 0.944
N 2.275 0.611 0.902
H -1.793 3.512 1.263
C 1.512 -0.753 -2.466
H 0.672 -1.123 -5.235
O 1.367 3.691 2.192
H 3.996 0.772 2.055
O -3.447 1.633 0.706
C 0.473 -2.138 -4.900
H 4.249 1.184 0.359
H -0.056 -0.022 2.059

Structure: CCc1c(N(C)c2noc(C)n2)ccc(SC)c1/C=N\OC(C)=O

44
C14H20F2N6OS
H 3.271 -3.412 -2.071
H -0.719 3.881 1.628
H -3.289 0.092 0.591
C 1.676 -2.118 -1.540
C -2.500 4.965 3.526
N 0.348 -2.818 0.321
N -0.987 -0.951 1.698
S -2.503 -0.351 -0.403
N -2.584 1.423 2.352
N -0.732 1.316 0.812
F 3.156 1.687 -3.068
H -3.374 5.008 4.170
C -0.930 -0.101 0.505
H -2.616 5.724 2.752
N 0.116 -0.812 2.584
H 1.217 2.067 -3.320
C -1.553 1.942 1.733
H 1.377 -4.062 -3.515
H 3.039 -0.816 -4.058
C 1.435 -4.439 -2.496
C -2.383 3.602 2.946
C 2.052 -1.146 -2.458
H 0.471 -3.760 0.000
C 0.708 -1.821 -0.558
C 1.899 1.220 -3.339
H 0.111 1.400 -1.405
C 1.500 0.139 -2.406
F 1.965 0.767 -4.637
C 0.170 -0.514 -0.468
C 0.570 0.420 -1.419
H -1.626 5.224 4.125
C -3.111 2.466 3.105
N -1.372 3.252 2.059
H 0.890 -1.337 2.194
H 0.242 1.567 0.881
H 2.410 -3.904 -0.634
H -3.977 2.321 3.726
H 1.873 -5.436 -2.524
H 0.415 -4.526 -2.119
C 2.278 -3.494 -1.637
O 2.968 -1.508 -3.395
H 0.396 0.161 2.673
H -1.816 -0.688 2.218
H -0.482 -2.629 0.869

Structure: CCc1c(N)c([C@@](S)(NN)Nc2ncc(C)[nH]2)cc(C(F)F)c1O

29
C13H13F2N
H 2.663 1.376 -1.227
H -1.075 -3.542 2.415
H 1.984 -1.953 -0.106
F -3.847 0.173 1.106
C 0.883 0.505 -0.454
C 0.362 -0.578 0.316
C 1.049 -1.817 0.417
H 1.373 0.428 -3.188
C -2.872 0.968 1.636
H -1.623 2.737 0.070
H -0.122 3.426 -1.526
H 2.886 -0.227 -0.602
C -0.878 -0.448 1.000
H 2.999 -0.253 -3.095
C -1.376 -1.539 1.755
H 1.089 -3.788 1.213
C 0.545 -2.856 1.157
H 1.604 -1.186 -2.541
C 2.040 -0.188 -2.584
F -3.320 2.245 1.537
C 2.198 0.390 -1.176
C -1.581 0.786 0.896
C 0.143 1.668 -0.560
H 1.161 2.543 -2.096
C -0.680 -2.718 1.838
H -2.798 0.728 2.696
N 0.603 2.769 -1.290
H -2.330 -1.453 2.255
C -1.080 1.804 0.137

Structure: CCc1c(N)cc(C(F)F)c2ccccc12

42
C16H19ClN4O2
H -2.673 5.385 -2.393
O -0.734 1.232 -3.271
C 1.747 -0.476 -0.415
C 0.483 -0.963 -0.786
H 0.076 -3.100 1.807
N 2.415 -2.317 2.691
C -2.094 2.372 -1.002
H 5.881 -0.764 0.824
N -3.674 3.646 0.299
H -3.067 1.748 0.812
H 4.864 -2.207 0.829
C -2.464 -1.957 0.902
C 4.916 -1.163 0.515
H 4.871 -1.145 -0.573
N -0.123 -0.548 -2.004
C -3.559 4.636 -0.591
C 2.422 -0.887 0.730
H 2.062 -3.196 3.030
N -1.375 1.169 -1.070
H -1.534 0.528 -0.303
C -2.731 4.557 -1.701
H -4.153 5.520 -0.403
H 3.421 -2.304 2.682
C 1.803 -1.872 1.520
H 3.850 0.688 0.764
C -0.129 -1.909 0.038
H -1.557 -3.475 -0.314
C 3.771 -0.341 1.108
C -2.957 2.545 0.087
C -0.745 0.688 -2.184
O -2.293 -0.581 1.235
H -3.502 -2.070 0.599
C -1.979 3.411 -1.922
H -1.876 -1.971 -1.173
C -1.530 -2.386 -0.229
H 3.849 -0.311 2.196
C 0.543 -2.352 1.174
H -2.304 -2.572 1.790
H 0.420 -0.750 -2.830
H -1.334 3.313 -2.778
H -1.497 -0.513 1.770
Cl 2.488 0.691 -1.458

Structure: CCc1c(N)cc(CCO)c(NC(=O)Nc2cccnc2)c1Cl